Vibrations, computed (gas phase, harmonic):

O=C(C[SiH3])C(O)O, C3H8O3Si

Harmonic vibrations (cm^-1): 42, 70, 116, 145, 232, 250, 327, 393, 483, 518, 536, 566, 620, 719, 763, 860, 889, 941, 964, 969, 1065, 1080, 1151, 1161, 1226, 1248, 1334, 1392, 1453, 1508, 1768, 2258, 2270, 2279, 3029, 3066, 3134, 3700, 3835
Zero-point energy: 69.1 kcal/mol
Entropy at 298.15 K (vibrations below 60 cm^-1 counted as 60): 391.6 J/(mol K)
Rotational constants (GHz): 3.628, 1.240, 1.125

O=C(Cc1ccc(C(F)(F)F)cc1)[C@H](O)C(F)F, C11H9F5O2

Harmonic vibrations (cm^-1): 6, 21, 34, 40, 59, 97, 104, 136, 187, 213, 242, 286, 324, 333, 370, 399, 411, 417, 449, 484, 501, 520, 564, 585, 602, 640, 645, 663, 712, 756, 769, 821, 854, 860, 890, 956, 980, 996, 1014, 1039, 1091, 1099, 1111, 1134, 1160, 1180, 1183, 1206, 1209, 1222, 1229, 1285, 1315, 1335, 1339, 1355, 1360, 1401, 1410, 1449, 1455, 1480, 1559, 1631, 1668, 1769, 3035, 3076, 3130, 3137, 3181, 3193, 3205, 3219, 3695
Zero-point energy: 119.4 kcal/mol
Entropy at 298.15 K (vibrations below 60 cm^-1 counted as 60): 545.7 J/(mol K)
Rotational constants (GHz): 0.926, 0.177, 0.168

O=C(Cc1ccc(C(F)(F)F)cc1)[C@H](O)S, C10H9F3O2S

Harmonic vibrations (cm^-1): 3, 18, 36, 55, 71, 121, 152, 195, 233, 249, 264, 318, 335, 355, 398, 411, 415, 424, 472, 506, 560, 585, 601, 630, 641, 650, 736, 757, 791, 834, 849, 853, 882, 945, 968, 980, 990, 1039, 1086, 1096, 1130, 1141, 1178, 1189, 1207, 1209, 1228, 1274, 1306, 1329, 1343, 1359, 1368, 1443, 1452, 1471, 1560, 1631, 1668, 1763, 2691, 3051, 3075, 3122, 3189, 3196, 3211, 3217, 3700
Zero-point energy: 110.4 kcal/mol
Entropy at 298.15 K (vibrations below 60 cm^-1 counted as 60): 522.2 J/(mol K)
Rotational constants (GHz): 1.129, 0.194, 0.184

O=C(Cc1ccc(Cl)cc1)[C@H](O)[C@H]1CO1, C11H11ClO3

Harmonic vibrations (cm^-1): 25, 39, 44, 68, 97, 132, 151, 230, 272, 299, 310, 356, 361, 394, 408, 416, 468, 510, 519, 588, 642, 672, 687, 746, 811, 842, 847, 858, 882, 889, 952, 969, 977, 988, 1037, 1090, 1102, 1120, 1127, 1142, 1161, 1170, 1181, 1199, 1220, 1236, 1277, 1291, 1307, 1313, 1326, 1346, 1421, 1442, 1465, 1478, 1531, 1534, 1622, 1645, 1761, 3021, 3072, 3121, 3134, 3142, 3179, 3189, 3212, 3214, 3221, 3695
Zero-point energy: 126.1 kcal/mol
Entropy at 298.15 K (vibrations below 60 cm^-1 counted as 60): 498.3 J/(mol K)
Rotational constants (GHz): 0.972, 0.272, 0.243

O=C(Cc1ccc(F)cc1)[C@H](O)C(F)(F)F, C10H8F4O2

Harmonic vibrations (cm^-1): 19, 31, 41, 62, 91, 138, 160, 233, 259, 312, 343, 367, 386, 414, 422, 426, 480, 487, 518, 533, 568, 609, 638, 648, 719, 741, 770, 834, 848, 851, 887, 902, 953, 961, 981, 1036, 1104, 1124, 1157, 1175, 1180, 1210, 1223, 1246, 1271, 1286, 1313, 1320, 1326, 1346, 1396, 1444, 1452, 1478, 1554, 1644, 1659, 1769, 3057, 3077, 3135, 3179, 3193, 3219, 3219, 3697
Zero-point energy: 106.0 kcal/mol
Entropy at 298.15 K (vibrations below 60 cm^-1 counted as 60): 500.4 J/(mol K)
Rotational constants (GHz): 0.980, 0.287, 0.261

O=C(Cc1ccc(F)cc1)[C@H](O)C(F)F, C10H9F3O2

Harmonic vibrations (cm^-1): 21, 40, 44, 67, 102, 140, 159, 233, 283, 316, 349, 390, 417, 422, 427, 466, 490, 510, 558, 578, 643, 658, 705, 740, 762, 834, 845, 851, 887, 955, 962, 981, 1014, 1036, 1099, 1106, 1124, 1160, 1179, 1183, 1222, 1227, 1269, 1285, 1314, 1324, 1336, 1346, 1401, 1410, 1450, 1456, 1480, 1553, 1644, 1659, 1768, 3041, 3076, 3129, 3136, 3181, 3194, 3218, 3218, 3691
Zero-point energy: 111.2 kcal/mol
Entropy at 298.15 K (vibrations below 60 cm^-1 counted as 60): 488.7 J/(mol K)
Rotational constants (GHz): 1.158, 0.321, 0.290